Bonds broken and formed (computed, gas phase, 298.15 K, bond dissociation enthalpies in kJ/mol, from a machine-learned potential, ±2 kJ/mol):

C=CCC=Cc1cccc(CC)c1 + ammonia (N) -> methylamine (CN) + C=CCC=Cc1cccc(C)c1
Broken: C-C in C=CCC=Cc1cccc(CC)c1 324, N-H in ammonia (N) 449
Formed: C-N in methylamine (CN) 352, C-H in C=CCC=Cc1cccc(C)c1 374
ΔH = 773 - 726 = 47 kJ/mol

C=CCC=Cc1cccc(Cl)c1 + hydrogen chloride (Cl) -> Clc1cccc(Cl)c1 + C=CCC=C
Broken: C-C in C=CCC=Cc1cccc(Cl)c1 489, Cl-H in hydrogen chloride (Cl) 431
Formed: C-Cl in Clc1cccc(Cl)c1 403, C-H in C=CCC=C 465
ΔH = 920 - 868 = 52 kJ/mol

C=Cc1cccc(C=CCC(C)(C)C)c1 + chlorine (ClCl) -> hydrogen chloride (Cl) + C=Cc1cccc(C=CCC(C)(C)CCl)c1
Broken: H-C in C=Cc1cccc(C=CCC(C)(C)C)c1 428, Cl-Cl in chlorine (ClCl) 242
Formed: H-Cl in hydrogen chloride (Cl) 431, C-Cl in C=Cc1cccc(C=CCC(C)(C)CCl)c1 363
ΔH = 670 - 794 = -124 kJ/mol